Deprotonation enthalpies, calculated (gas phase, 298.15 K, ±0.5 kcal/mol)

**NCCCCC(N)=O**

| ion formed | atom | deprotonation enthalpy (kcal/mol) |
| --- | --- | --- |
| [NH-]C(=O)CCCCN | N | 355.7 |
| NCCC[CH-]C(N)=O | C | 368.1 |

**NCCCCC1CC1**

| ion formed | atom | deprotonation enthalpy (kcal/mol) |
| --- | --- | --- |
| [NH-]CCCCC1CC1 | N | 394.6 |

**NCCCCC1CCC1**

| ion formed | atom | deprotonation enthalpy (kcal/mol) |
| --- | --- | --- |
| [NH-]CCCCC1CCC1 | N | 395.2 |